Isomers of C6H11Br (computed, isolated molecules, 298.15 K, ±0.014 eV)

isomer: enthalpy above the lowest of these (eV)
- CC[C@@H](Br)C1CC1: 0.878
- C=CCC[C@@H](C)Br: 0.615
- C=CCC(C)(C)Br: 0.509
- C[C@@H]1CC[C@@H](Br)C1: 0.000
- C=C[C@@H](C)CCBr: 0.670
- C=CC[C@@H](Br)CC: 0.648